# Bonds broken and formed, computed (isolated molecules, 298.15 K, bond dissociation enthalpies in kcal/mol, from a machine-learned potential, ±0.6 kcal/mol)

CCOC(=O)C(N)Cc1ccccc1 + ammonia, N -> NCCOC(=O)C(N)Cc1ccccc1 + hydrogen, [H][H]: ΔH 17.6 kcal/mol
  broken: C-H in CCOC(=O)C(N)Cc1ccccc1 102.8, N-H in ammonia, N 107.2
  formed: C-N in NCCOC(=O)C(N)Cc1ccccc1 88.3, H-H in hydrogen, [H][H] 104.1